**Conformers, computed (isolated molecules, atoms numbered as in the SMILES, hydrogens last, from a machine-learned potential, ±0.4 kJ/mol)**

**O/N=C/O/N=C/[C@@H]1CCCSC1**

conformer: shape | energy above the lowest (kJ/mol)
- 1: H13-O1-N2-C3 180°; N2-C3-O4-N5 180°; C3-O4-N5-C6 -178°; N5-C6-C7-C8 121°; C6 on C7 equatorial | 0.0
- 2: H13-O1-N2-C3 180°; N2-C3-O4-N5 180°; C3-O4-N5-C6 179°; N5-C6-C7-C8 -122°; C6 on C7 equatorial | 0.3
- 3: H13-O1-N2-C3 -179°; N2-C3-O4-N5 -177°; C3-O4-N5-C6 179°; N5-C6-C7-C8 6°; C6 on C7 equatorial | 0.6
- 4: H13-O1-N2-C3 -180°; N2-C3-O4-N5 9°; C3-O4-N5-C6 -166°; N5-C6-C7-C8 122°; C6 on C7 equatorial | 6.0

**O=CN(CCl)Cc1ccc(F)cc1**

- 1: O1-C2-N3-C4 -177°; C2-N3-C4-Cl5 101°; C2-N3-C6-C7 121°; N3-C6-C7-C8 107° | 0.0
- 2: O1-C2-N3-C4 5°; C2-N3-C4-Cl5 100°; C2-N3-C6-C7 130°; N3-C6-C7-C8 113° | 2.9
- 3: O1-C2-N3-C4 -173°; C2-N3-C4-Cl5 89°; C2-N3-C6-C7 -92°; N3-C6-C7-C8 -110° | 6.2
- 4: O1-C2-N3-C4 1°; C2-N3-C4-Cl5 91°; C2-N3-C6-C7 -105°; N3-C6-C7-C8 65° | 12.0

**CC(C)(C)CNc1cccc(Br)c1**

- 1: C1-C2-C5-N6 60°; C2-C5-N6-C7 -177°; C5-N6-C7-C8 165° | 0.0
- 2: C1-C2-C5-N6 -60°; C2-C5-N6-C7 -111°; C5-N6-C7-C8 -161° | 0.4
- 3: C1-C2-C5-N6 -61°; C2-C5-N6-C7 -179°; C5-N6-C7-C8 17° | 0.7
- 4: C1-C2-C5-N6 -61°; C2-C5-N6-C7 114°; C5-N6-C7-C8 -25° | 1.2
- 5: C1-C2-C5-N6 -62°; C2-C5-N6-C7 89°; C5-N6-C7-C8 -166° | 1.5

**CO[C@@H]1C[C@@H](C(C)C)CC[C@@]1(Cl)B(O)OCO**

- 1: C1-O2-C3-C4 -87°; C4-C5-C6-C7 68°; C10-C11-B13-O14 152°; C11-B13-O14-H36 165°; C11-B13-O15-C16 175°; O2 on C3 axial; C6 on C5 equatorial; Cl12 on C11 equatorial; B13 on C11 axial; hydrogen bond O14-H···O17 2.05 Å | 0.0
- 2: C1-O2-C3-C4 -82°; C4-C5-C6-C7 -180°; C10-C11-B13-O14 -22°; C11-B13-O14-H36 -165°; C11-B13-O15-C16 -176°; O2 on C3 axial; C6 on C5 equatorial; Cl12 on C11 equatorial; B13 on C11 axial; hydrogen bond O14-H···O17 2.05 Å | 0.5
- 3: C1-O2-C3-C4 -89°; C4-C5-C6-C7 68°; C10-C11-B13-O14 152°; C11-B13-O14-H36 -175°; C11-B13-O15-C16 -162°; O2 on C3 axial; C6 on C5 equatorial; Cl12 on C11 equatorial; B13 on C11 axial; hydrogen bond O14-H···O17 2.03 Å | 0.5
- 4: C1-O2-C3-C4 -111°; C4-C5-C6-C7 180°; C10-C11-B13-O14 155°; C11-B13-O14-H36 177°; C11-B13-O15-C16 -165°; O2 on C3 axial; C6 on C5 equatorial; Cl12 on C11 equatorial; B13 on C11 axial | 20.2

**CO[C@@H]1C[C@@H](C(C)C)CC[C@]1(Cl)B(O)OCO**

- 1: C1-O2-C3-C4 -69°; C4-C5-C6-C7 -57°; C10-C11-B13-O14 167°; C11-B13-O14-H36 -10°; C11-B13-O15-C16 -178°; O2 on C3 axial; C6 on C5 equatorial; Cl12 on C11 axial; B13 on C11 equatorial | 0.0
- 2: C1-O2-C3-C4 -81°; C4-C5-C6-C7 -172°; C10-C11-B13-O14 129°; C11-B13-O14-H36 2°; C11-B13-O15-C16 -178°; O2 on C3 equatorial; C6 on C5 axial; Cl12 on C11 equatorial; B13 on C11 axial | 3.1
- 3: C1-O2-C3-C4 -93°; C4-C5-C6-C7 -169°; C10-C11-B13-O14 -142°; C11-B13-O14-H36 -176°; C11-B13-O15-C16 7°; O2 on C3 axial; C6 on C5 equatorial; Cl12 on C11 axial; B13 on C11 equatorial | 13.6
- 4: C1-O2-C3-C4 -85°; C4-C5-C6-C7 49°; C10-C11-B13-O14 118°; C11-B13-O14-H36 4°; C11-B13-O15-C16 -177°; O2 on C3 equatorial; C6 on C5 axial; Cl12 on C11 equatorial; B13 on C11 axial | 17.8
- 5: C1-O2-C3-C4 -71°; C4-C5-C6-C7 -59°; C10-C11-B13-O14 157°; C11-B13-O14-H36 -9°; C11-B13-O15-C16 178° | 19.3

**CO[C@@H]1C[C@H](C(C)C)CC[C@@]1(Cl)B(O)OCO**

- 1: C1-O2-C3-C4 -65°; C4-C5-C6-C7 57°; C10-C11-B13-O14 157°; C11-B13-O14-H36 1°; C11-B13-O15-C16 -173°; O2 on C3 equatorial; C6 on C5 equatorial; Cl12 on C11 axial; B13 on C11 equatorial; hydrogen bond O14-H···O2 1.85 Å | 0.0
- 2: C1-O2-C3-C4 -71°; C4-C5-C6-C7 68°; C10-C11-B13-O14 160°; C11-B13-O14-H36 -1°; C11-B13-O15-C16 -178°; O2 on C3 equatorial; C6 on C5 equatorial; Cl12 on C11 axial; B13 on C11 equatorial; hydrogen bond O14-H···O2 1.85 Å | 0.2
- 3: C1-O2-C3-C4 -75°; C4-C5-C6-C7 166°; C10-C11-B13-O14 -116°; C11-B13-O14-H36 -3°; C11-B13-O15-C16 -175°; O2 on C3 equatorial; C6 on C5 equatorial; Cl12 on C11 axial; B13 on C11 equatorial | 1.0
- 4: C1-O2-C3-C4 -75°; C4-C5-C6-C7 -57°; C10-C11-B13-O14 65°; C11-B13-O14-H36 -169°; C11-B13-O15-C16 -168°; O2 on C3 equatorial; C6 on C5 equatorial; Cl12 on C11 axial; B13 on C11 equatorial; hydrogen bond O14-H···O17 2.03 Å | 14.6